Calculated reaction enthalpies from bond strengths (gas phase, 298.15 K, bond dissociation enthalpies in kcal/mol, from a machine-learned potential, ±0.5 kcal/mol)

NCc1cocc1C1CC1 + hydrogen sulfide (S) → NS + Cc1cocc1C1CC1; broken N-C in NCc1cocc1C1CC1 74.1, S-H in hydrogen sulfide (S) 90.9; formed N-S in NS 66.6, C-H in Cc1cocc1C1CC1 90.4; ΔH 165.0 - 157.0 = 8.0 kcal/mol